Relaxed molecules: calculated positions (Å); atoms in the order of the SMILES, hydrogens last

CC(=O)N[C@](N)(C#N)Cc1ccc(C#N)cc1

{"atoms": ["C", "C", "O", "N", "C", "N", "C", "N", "C", "C", "C", "C", "C", "C", "N", "C", "C", "H", "H", "H", "H", "H", "H", "H", "H", "H", "H", "H", "H"],
 "positions": [[2.821, -1.183, -1.127], [1.926, 0.004, -1.362], [1.484, 0.284, -2.465], [1.623, 0.741, -0.259], [0.681, 1.866, -0.312], [1.07, 2.931, -1.204], [0.644, 2.408, 1.064], [0.62, 2.798, 2.15], [-0.743, 1.414, -0.717], [-1.235, 0.212, 0.036], [-1.11, -1.062, -0.522], [-1.538, -2.186, 0.168], [-2.099, -2.043, 1.438], [-2.544, -3.202, 2.158], [-2.899, -4.138, 2.738], [-2.234, -0.776, 2.006], [-1.806, 0.342, 1.304], [3.35, -1.136, -0.178], [2.207, -2.083, -1.143], [3.534, -1.246, -1.945], [1.942, 0.424, 0.64], [1.163, 2.539, -2.134], [1.97, 3.309, -0.934], [-0.704, 1.198, -1.782], [-1.399, 2.27, -0.566], [-0.684, -1.167, -1.511], [-1.449, -3.169, -0.27], [-2.677, -0.672, 2.986], [-1.916, 1.322, 1.746]]}

Double bond: C2=O3
Triple bonds: C7#N8, C14#N15
Aromatic bonds: C10:C11, C10:C17, C11:C12, C12:C13, C13:C16, C16:C17

CC(=O)/C(=C/CC#N)C1CC1

{"atoms": ["C", "C", "O", "C", "C", "C", "C", "N", "C", "C", "C", "H", "H", "H", "H", "H", "H", "H", "H", "H", "H", "H"],
 "positions": [[1.295, -2.627, -0.312], [1.515, -1.216, 0.177], [2.498, -0.93, 0.827], [0.517, -0.148, -0.161], [-0.419, -0.386, -1.09], [-1.379, 0.638, -1.632], [-2.764, 0.303, -1.292], [-3.848, 0.022, -1.005], [0.698, 1.147, 0.547], [0.539, 1.178, 2.039], [-0.474, 1.863, 1.171], [2.075, -3.256, 0.105], [1.343, -2.673, -1.399], [0.318, -2.999, -0.005], [-0.502, -1.372, -1.526], [-1.152, 1.629, -1.247], [-1.301, 0.674, -2.719], [1.495, 1.77, 0.162], [1.234, 1.78, 2.603], [0.239, 0.259, 2.519], [-0.481, 2.943, 1.142], [-1.447, 1.4, 1.097]]}

Double bonds: C2=O3, C4=C5
Triple bond: C7#N8

CC(C)(C)[C@H]1C=C1[C@H]1CO1

{"atoms": ["C", "C", "C", "C", "C", "C", "C", "C", "C", "O", "H", "H", "H", "H", "H", "H", "H", "H", "H", "H", "H", "H", "H", "H"],
 "positions": [[0.916, -0.366, 1.358], [0.801, -0.77, -0.106], [1.25, -2.222, -0.271], [1.688, 0.128, -0.965], [-0.638, -0.658, -0.603], [-1.82, -1.014, 0.258], [-1.666, 0.251, 0.008], [-2.143, 1.618, 0.153], [-1.218, 2.756, 0.111], [-2.039, 2.452, -1.009], [0.604, 0.669, 1.509], [1.95, -0.461, 1.693], [0.292, -0.997, 1.992], [0.645, -2.884, 0.349], [2.295, -2.341, 0.02], [1.148, -2.543, -1.309], [1.394, 1.175, -0.877], [2.733, 0.045, -0.664], [1.616, -0.149, -2.018], [-0.72, -0.854, -1.673], [-2.377, -1.8, 0.731], [-3.072, 1.738, 0.698], [-0.162, 2.565, -0.031], [-1.479, 3.662, 0.643]]}

Double bond: C6=C7

CS(=O)(=O)c1ccc(S)s1

{"atoms": ["C", "S", "O", "O", "C", "C", "C", "C", "S", "S", "H", "H", "H", "H", "H", "H"],
 "positions": [[-1.477, -0.754, -2.122], [-1.389, -1.273, -0.436], [-2.631, -0.934, 0.189], [-0.885, -2.611, -0.414], [-0.154, -0.24, 0.247], [1.175, -0.549, 0.36], [1.911, 0.502, 0.961], [1.121, 1.576, 1.287], [1.653, 3.098, 1.983], [-0.524, 1.318, 0.857], [-1.765, 0.292, -2.156], [-2.241, -1.376, -2.583], [-0.513, -0.919, -2.593], [1.581, -1.497, 0.043], [2.97, 0.475, 1.164], [1.166, 2.89, 3.213]]}

Double bonds: S2=O3, S2=O4
Aromatic bonds: C5:C6, C5:S10, C6:C7, C7:C8, C8:S10

Cc1ccc(/C=C/[C@H]2C[C@H]2C(F)(F)F)cc1

{"atoms": ["C", "C", "C", "C", "C", "C", "C", "C", "C", "C", "C", "F", "F", "F", "C", "C", "H", "H", "H", "H", "H", "H", "H", "H", "H", "H", "H", "H", "H"],
 "positions": [[4.321, -0.097, 2.782], [3.036, 0.087, 2.027], [1.971, -0.799, 2.193], [0.773, -0.623, 1.518], [0.595, 0.456, 0.645], [-0.644, 0.691, -0.103], [-1.734, -0.084, -0.104], [-2.966, 0.214, -0.872], [-2.952, 1.001, -2.147], [-3.296, -0.461, -2.183], [-2.361, -1.428, -2.825], [-2.727, -1.667, -4.095], [-1.095, -1.006, -2.855], [-2.369, -2.613, -2.195], [1.661, 1.342, 0.48], [2.862, 1.16, 1.156], [4.301, 0.455, 3.723], [5.169, 0.266, 2.205], [4.49, -1.146, 3.017], [2.085, -1.645, 2.86], [-0.026, -1.335, 1.669], [-0.65, 1.586, -0.716], [-1.763, -0.985, 0.497], [-3.846, 0.35, -0.255], [-1.987, 1.273, -2.546], [-3.747, 1.707, -2.334], [-4.326, -0.74, -2.345], [1.549, 2.181, -0.196], [3.674, 1.859, 1.0]]}

Double bond: C6=C7
Aromatic bonds: C2:C3, C2:C16, C3:C4, C4:C5, C5:C15, C15:C16

COC(=O)/C=C\N(C)CCC#N

{"atoms": ["C", "O", "C", "O", "C", "C", "N", "C", "C", "C", "C", "N", "H", "H", "H", "H", "H", "H", "H", "H", "H", "H", "H", "H"],
 "positions": [[-0.003, -2.285, 3.457], [0.312, -0.941, 3.093], [0.173, -0.669, 1.777], [-0.193, -1.521, 0.99], [0.481, 0.73, 1.533], [0.502, 1.464, 0.386], [0.376, 1.18, -0.929], [0.516, 2.263, -1.892], [0.432, -0.16, -1.481], [-0.948, -0.765, -1.751], [-1.703, -0.009, -2.75], [-2.275, 0.609, -3.542], [0.143, -2.338, 4.529], [0.654, -2.984, 2.946], [-1.033, -2.519, 3.2], [0.658, 1.3, 2.431], [0.652, 2.525, 0.548], [1.513, 2.258, -2.339], [-0.224, 2.161, -2.682], [0.356, 3.216, -1.397], [0.998, -0.108, -2.412], [0.952, -0.814, -0.791], [-0.83, -1.789, -2.104], [-1.509, -0.806, -0.821]]}

Double bonds: C3=O4, C5=C6
Triple bond: C11#N12